**Computed isomers (gas phase, 298.15 K)**

**C6H7F3S (±0.2 kcal/mol)**

isomer: ΔH relative to the lowest isomer listed (kcal/mol)
C=C[C@H](S/C=C\F)C(F)F: 0.3
C=C[C@H](S/C=C/F)C(F)F: 0.0

**C5H10OS2 (±0.4 kcal/mol)**

CCSSC[C@H]1CO1: 30.2
C=CCSSCCO: 19.3
CSCSCC(C)=O: 7.9
CSSCCC(C)=O: 0.0

**C11H14ClN3O (±0.7 kcal/mol)**

Cc1cnnc([C@](C)(CC#N)CCO)c1Cl: 16.4
C=C[C@H]1[C@H](C(=O)n2ccnc2)CNC[C@H]1Cl: 0.0

**C17H25NS (±0.8 kcal/mol)**

CNc1ccccc1CC[C@H]1CC[C@H](S)[C@H]2CC[C@@H]12: 12.9
CN(c1ccccc1)[C@H]1CC[C@H]2CCCC[C@@H]2CS1: 2.7
c1ccc(CN[C@H]2SCC[C@@H]3CCCCC[C@H]32)cc1: 0.0